Calculated positions (pm), relaxed molecules. Atoms in the order of the SMILES, hydrogens last

**N#Cc1ccc(CC(=O)O/N=C/C(F)(F)F)cc1**

{"atoms": ["N", "C", "C", "C", "C", "C", "C", "C", "O", "O", "N", "C", "C", "F", "F", "F", "C", "C", "H", "H", "H", "H", "H", "H", "H"],
 "positions": [[94.0, 502.1, 159.0], [53.4, 405.9, 109.0], [3.1, 286.8, 46.9], [-129.4, 248.0, 68.0], [-177.6, 132.9, 7.5], [-94.8, 55.6, -73.9], [-149.5, -69.3, -139.2], [-197.9, -167.1, -35.1], [-311.9, -187.1, -6.7], [-102.9, -236.5, 38.0], [27.9, -210.9, -2.7], [109.4, -268.3, 75.5], [256.1, -251.8, 48.2], [315.2, -192.7, 152.3], [313.4, -371.2, 32.1], [280.5, -179.2, -59.9], [37.3, 94.9, -94.0], [86.5, 210.1, -34.5], [-193.4, 308.0, 131.0], [-280.2, 102.6, 23.9], [-73.7, -114.8, -202.2], [-237.1, -45.4, -199.0], [80.0, -327.6, 161.4], [102.3, 34.4, -155.6], [188.9, 240.6, -49.9]]}

**N#CC/C=N/C(=O)CC#N**

{"atoms": ["N", "C", "C", "C", "N", "C", "O", "C", "C", "N", "H", "H", "H", "H", "H"],
 "positions": [[-118.7, 172.1, 380.7], [-132.9, 134.0, 272.6], [-148.2, 84.3, 135.9], [-18.6, 31.4, 81.5], [18.6, 62.7, -35.4], [139.5, 10.0, -83.9], [247.9, 39.6, -41.2], [120.9, -80.3, -205.3], [17.2, -180.3, -182.0], [-65.3, -257.9, -158.4], [-185.4, 163.1, 70.8], [-221.5, 3.2, 136.9], [39.1, -35.7, 145.4], [91.5, -18.0, -289.9], [215.9, -127.9, -227.7]]}

**COC(=O)c1ccc(CC(=O)O)o1**

{"atoms": ["C", "O", "C", "O", "C", "C", "C", "C", "C", "C", "O", "O", "O", "H", "H", "H", "H", "H", "H", "H", "H"],
 "positions": [[-246.1, -236.3, 300.4], [-159.0, -136.2, 246.5], [-138.3, -147.5, 114.2], [-187.5, -232.7, 44.7], [-48.3, -42.1, 67.3], [16.3, 59.6, 130.3], [90.0, 128.6, 29.6], [64.4, 63.2, -86.9], [104.7, 79.3, -228.9], [205.1, 188.1, -255.1], [251.5, 264.9, -175.3], [238.0, 189.8, -385.8], [-19.8, -41.2, -65.7], [-342.4, -233.7, 250.2], [-202.2, -334.9, 288.2], [-256.7, -211.7, 405.4], [11.1, 81.5, 235.4], [153.5, 214.5, 40.6], [17.3, 100.0, -291.0], [146.0, -14.3, -267.1], [301.9, 261.3, -396.9]]}

**C=C(C)[C@H]1COC(=O)[C@@H]1N(C)C**

{"atoms": ["C", "C", "C", "C", "C", "O", "C", "O", "C", "N", "C", "C", "H", "H", "H", "H", "H", "H", "H", "H", "H", "H", "H", "H", "H", "H", "H"],
 "positions": [[58.1, -229.2, 34.2], [136.7, -121.7, 42.4], [279.1, -130.5, 89.1], [89.0, 16.6, 8.3], [177.6, 87.5, -94.4], [97.0, 193.3, -148.7], [-34.3, 163.6, -132.4], [-121.6, 236.0, -170.4], [-47.2, 29.5, -59.2], [-163.2, 13.4, 25.4], [-182.1, 121.1, 121.5], [-284.9, -9.5, -51.5], [96.2, -327.1, 59.9], [-45.8, -221.7, 5.6], [295.3, -66.2, 175.7], [305.1, -232.4, 116.7], [348.6, -97.6, 11.5], [89.7, 77.4, 99.3], [205.9, 19.6, -175.2], [267.0, 132.8, -52.5], [-52.7, -46.8, -137.7], [-93.8, 131.7, 184.2], [-265.4, 94.8, 186.4], [-203.9, 217.5, 74.1], [-269.7, -93.8, -118.9], [-365.3, -35.2, 17.4], [-315.3, 77.5, -110.5]]}

**CC#CCC(=O)/C=C\B(O)O**

{"atoms": ["C", "C", "C", "C", "C", "O", "C", "C", "B", "O", "O", "H", "H", "H", "H", "H", "H", "H", "H", "H"],
 "positions": [[-8.9, 98.9, 394.9], [-14.9, 1.2, 286.7], [-20.0, -80.6, 198.2], [-24.1, -177.5, 89.0], [18.2, -117.3, -44.2], [103.0, -173.8, -110.9], [-52.3, 6.8, -84.1], [-37.7, 75.8, -198.8], [55.2, 54.7, -326.0], [143.4, -45.2, -341.7], [45.5, 144.8, -428.4], [-92.3, 85.6, 463.4], [83.6, 88.2, 451.3], [-13.0, 200.3, 355.4], [41.0, -262.3, 109.0], [-126.0, -215.1, 77.0], [-123.0, 42.2, -10.1], [-102.8, 163.0, -204.1], [143.3, -104.0, -264.4], [-18.2, 214.2, -412.4]]}

**C=C[C@@H](C[C@@H](C=C)C(=O)OC)c1ccncc1**

{"atoms": ["C", "C", "C", "C", "C", "C", "C", "C", "O", "O", "C", "C", "C", "C", "N", "C", "C", "H", "H", "H", "H", "H", "H", "H", "H", "H", "H", "H", "H", "H", "H", "H", "H", "H"],
 "positions": [[156.4, 271.0, 202.2], [52.1, 252.7, 121.5], [-13.1, 121.1, 87.3], [-20.3, 106.2, -65.3], [-94.6, -21.0, -110.5], [-237.8, -20.6, -66.7], [-287.7, -105.7, 22.7], [-85.3, -26.2, -261.3], [-159.9, 30.3, -337.2], [20.8, -97.9, -301.2], [39.8, -101.7, -443.2], [53.4, 3.4, 153.8], [175.5, -47.7, 110.2], [231.4, -156.2, 176.5], [175.3, -216.3, 281.8], [58.6, -166.8, 323.3], [-5.4, -58.9, 263.4], [195.1, 370.2, 220.4], [205.2, 188.6, 252.4], [6.6, 339.0, 73.9], [-116.0, 125.1, 124.0], [80.6, 105.6, -107.0], [-71.5, 193.3, -106.8], [-43.2, -108.2, -70.0], [-301.2, 54.8, -112.1], [-225.9, -182.0, 68.3], [-391.5, -101.3, 52.2], [127.9, -162.5, -459.2], [-47.0, -145.8, -491.5], [54.6, -1.1, -481.8], [227.3, -4.2, 25.8], [326.2, -196.9, 143.6], [13.7, -216.2, 408.6], [-100.4, -24.1, 301.7]]}

**C[C@H](CCF)OC(=O)Cc1ccc([N+](=O)[O-])cc1**

{"atoms": ["C", "C", "C", "C", "F", "O", "C", "O", "C", "C", "C", "C", "C", "N", "O", "O", "C", "C", "H", "H", "H", "H", "H", "H", "H", "H", "H", "H", "H", "H", "H", "H"],
 "positions": [[-148.0, 58.4, -206.8], [-34.9, -33.7, -247.0], [-83.9, -168.8, -294.8], [27.0, -259.2, -342.8], [89.3, -201.9, -452.9], [48.3, -61.0, -131.2], [135.6, 35.0, -97.2], [152.7, 137.0, -158.8], [204.9, 0.8, 32.7], [115.4, 40.5, 147.5], [101.4, 175.2, 181.3], [16.5, 214.0, 284.0], [-54.4, 116.0, 351.6], [-144.6, 156.0, 460.3], [-209.8, 68.3, 515.0], [-149.1, 274.6, 489.3], [-43.3, -18.5, 320.3], [42.3, -55.5, 217.3], [-209.4, 11.6, -130.0], [-109.1, 152.6, -169.1], [-210.7, 79.5, -293.4], [27.9, 13.2, -322.5], [-155.0, -153.2, -376.0], [-137.1, -218.6, -213.4], [102.8, -273.3, -266.0], [-11.8, -356.1, -373.8], [225.9, -105.8, 36.3], [298.2, 56.6, 35.8], [157.0, 249.9, 126.3], [4.5, 317.5, 311.7], [-100.5, -91.3, 375.6], [52.1, -159.9, 191.0]]}

**N#C[C@H]1CCC=C1CN**

{"atoms": ["N", "C", "C", "C", "C", "C", "C", "C", "N", "H", "H", "H", "H", "H", "H", "H", "H", "H", "H"],
 "positions": [[-246.9, 203.8, -24.8], [-176.0, 120.8, 13.9], [-85.1, 15.2, 60.0], [-141.8, -126.3, 35.0], [-81.3, -170.5, -99.3], [42.5, -85.8, -109.5], [41.7, 16.5, -23.7], [143.0, 124.8, -8.6], [193.2, 127.0, 128.9], [-63.7, 34.0, 165.1], [-250.4, -128.6, 36.7], [-105.1, -191.2, 114.3], [-148.6, -149.4, -182.8], [-60.2, -277.4, -101.4], [120.9, -103.3, -181.8], [94.8, 221.1, -27.5], [220.8, 111.8, -84.6], [248.8, 209.9, 144.9], [253.4, 47.3, 145.0]]}